Vibrations of CC(=O)Nc1cc(C(C)C)on1, C8H12N2O2 (calculated, gas phase, harmonic):

Harmonic vibrations (cm^-1): 24, 32, 59, 79, 105, 141, 208, 233, 264, 287, 337, 362, 370, 443, 474, 525, 576, 621, 638, 688, 727, 801, 832, 901, 937, 954, 976, 984, 1002, 1019, 1058, 1061, 1094, 1145, 1155, 1207, 1251, 1270, 1342, 1382, 1405, 1407, 1425, 1457, 1482, 1497, 1499, 1499, 1510, 1511, 1519, 1584, 1660, 1770, 3039, 3041, 3044, 3060, 3116, 3120, 3129, 3134, 3138, 3163, 3319, 3638
Zero-point energy: 518.8 kJ/mol
Entropy at 298.15 K (vibrations below 60 cm^-1 counted as 60): 468.6 J/(mol K)
Rotational constants (GHz): 2.157, 0.475, 0.408